Reaction energies (computed, isolated molecules, 298.15 K, ±0.02 to 0.05 eV):

reaction: type; ΔH (eV); ΔG (eV)
N#CCC(=O)c1cccc(C(=O)O)c1 + O[N+](=O)[O-] -> N#CCC(=O)c1cccc(C(=O)O)c1[N+](=O)[O-] + O: nitration of the aromatic ring with nitric acid; -0.752; -0.686
N#CCC(=O)c1cccc(C(=O)O)c1 + O[N+](=O)[O-] -> N#CCC(=O)c1cc(C(=O)O)cc([N+](=O)[O-])c1 + O: nitration of the aromatic ring with nitric acid; -1.174; -1.109
N#CCC(=O)c1cccc(C(=O)O)c1 + NO -> N#CCC(=NO)c1cccc(C(=O)O)c1 + O: oxime formation; -0.468; -0.392
N#CCC(=O)c1cccc(C(=O)O)c1 + C -> CC#N + CC(=O)c1cccc(C(=O)O)c1: exchange of groups with methane; -0.122; -0.189
N#CCC(=O)c1cccc(C(=O)O)c1 + C -> Cc1cccc(C(=O)CC#N)c1 + O=CO: exchange of groups with methane; 0.385; 0.262
N#CCC(=O)c1cccc(C(=O)O)c1 + ClCl -> N#CCC(=O)c1ccc(Cl)c(C(=O)O)c1 + Cl: chlorination of the aromatic ring; -1.026; -0.997
N#CCC(=O)c1cccc(C(=O)O)c1 + CO -> COC(=O)c1cccc(C(=O)CC#N)c1 + O: esterification with methanol; -0.230; -0.176
N#CCC(=O)c1cccc(C(=O)O)c1 + ClCl -> N#CCC(=O)c1cccc(C(=O)O)c1Cl + Cl: chlorination of the aromatic ring; -0.862; -0.831
CSCCC=O + ClCl -> CSCC(Cl)C=O + Cl: chlorination of a saturated carbon; -1.212; -1.179
CSCCC=O + OO -> CSCCC(=O)O + O: oxidation of the C(=O)-H group with hydrogen peroxide; -3.846; -3.790
CSCCC=O + ClCl -> O=CCCSCCl + Cl: chlorination of a saturated carbon; -1.209; -1.139
CSCCC=O + NO -> CSCCC=NO + O: oxime formation; -0.548; -0.480
CSCCC=O + C#N -> CSCCC(O)C#N: addition of hydrogen cyanide to the carbonyl group; -0.668; -0.146
CSCCC=O + CO -> COC(O)CCSC: addition of methanol to the carbonyl group; -0.544; 0.020
CSCCC=O + OO -> CS(=O)CCC=O + O: oxidation of the sulfur atom with hydrogen peroxide; -2.317; -2.228
CSCCC=O + C -> CCC=O + CSC: exchange of groups with methane; 0.102; 0.037
C=C(C=Cc1ccc(C#N)cc1)COC + ClCl -> C=C(C=Cc1ccc(C#N)cc1Cl)COC + Cl: chlorination of the aromatic ring; -1.198; -1.162
C=C(C=Cc1ccc(C#N)cc1)COC + [H][H] -> COCC(C)C=Cc1ccc(C#N)cc1: hydrogenation of the C=C bond; -1.121; -0.765
C=C(C=Cc1ccc(C#N)cc1)COC + O[N+](=O)[O-] -> C=C(C=Cc1ccc(C#N)c([N+](=O)[O-])c1)COC + O: nitration of the aromatic ring with nitric acid; -1.039; -0.967
C=C(C=Cc1ccc(C#N)cc1)COC + BrBr -> COCC(Br)(C=Cc1ccc(C#N)cc1)CBr: addition of bromine to the C=C bond; -1.051; -0.539
C=C(C=Cc1ccc(C#N)cc1)COC + ClCl -> C=C(C=Cc1ccc(C#N)cc1)COCCl + Cl: chlorination of a saturated carbon; -1.415; -1.365
C=C(C=Cc1ccc(C#N)cc1)COC + O -> C=C(COC)CC(O)c1ccc(C#N)cc1: addition of water to the C=C bond; -0.245; 0.256
C=C(C=Cc1ccc(C#N)cc1)COC + Br -> COCC(C=Cc1ccc(C#N)cc1)CBr: addition of hydrogen bromide to the C=C bond; -0.553; -0.094
C=C(C=Cc1ccc(C#N)cc1)COC + Cl -> COCC(C=Cc1ccc(C#N)cc1)CCl: addition of hydrogen chloride to the C=C bond; -0.456; -0.006
C=CC1CCCCC1CC + O -> CCC1CCCCC1C(C)O: addition of water to the C=C bond; -0.429; 0.086
C=CC1CCCCC1CC + Cl -> CCC1CCCCC1C(C)Cl: addition of hydrogen chloride to the C=C bond; -0.712; -0.213
C=CC1CCCCC1CC + C=CC=C -> CCC1CCCCC1C1CC=CCC1: Diels-Alder reaction with 1,3-butadiene; -1.558; -0.889
C=CC1CCCCC1CC + O -> CCC1CCCCC1CCO: addition of water to the C=C bond; -0.274; 0.216
C=CC1CCCCC1CC + C -> C=C + CCC1CCCCC1C: exchange of groups with methane; 0.255; 0.239
C=CC1CCCCC1CC + Cl -> CCC1CCCCC1CCCl: addition of hydrogen chloride to the C=C bond; -0.581; -0.102
C=CC1CCCCC1CC + ClCl -> C=CC1CCCCC1C(C)Cl + Cl: chlorination of a saturated carbon; -1.382; -1.338
C=CC1CCCCC1CC + Br -> CCC1CCCCC1CCBr: addition of hydrogen bromide to the C=C bond; -0.698; -0.196
C1Cc2nsnc2CN1 + ClCl -> ClC1Cc2nsnc2CN1 + Cl: chlorination of a saturated carbon; -1.524; -1.502
C1Cc2nsnc2CN1 + ClCl -> ClC1NCCc2nsnc21 + Cl: chlorination of a saturated carbon; -1.273; -1.259
O=C(CO)Nc1cccc(S)c1 + ClCl -> O=C(Nc1cccc(S)c1)C(O)Cl + Cl: chlorination of a saturated carbon; -1.376; -1.306
O=C(CO)Nc1cccc(S)c1 + O[N+](=O)[O-] -> O=C(CO)Nc1cc(S)ccc1[N+](=O)[O-] + O: nitration of the aromatic ring with nitric acid; -1.324; -1.218
O=C(CO)Nc1cccc(S)c1 -> O=CC(=O)Nc1cccc(S)c1 + [H][H]: loss of hydrogen from the alcohol; 0.878; 0.537
O=C(CO)Nc1cccc(S)c1 + ClCl -> O=C(CO)Nc1cc(S)ccc1Cl + Cl: chlorination of the aromatic ring; -1.285; -1.242
O=C(CO)Nc1cccc(S)c1 + O[N+](=O)[O-] -> O=C(CO)Nc1cccc(S)c1[N+](=O)[O-] + O: nitration of the aromatic ring with nitric acid; -1.102; -0.990
O=C(CO)Nc1cccc(S)c1 + ClCl -> O=C(CO)Nc1cccc(S)c1Cl + Cl: chlorination of the aromatic ring; -1.252; -1.214
O=C(CO)Nc1cccc(S)c1 + C -> CCO + O=CNc1cccc(S)c1: exchange of groups with methane; 0.404; 0.332
O=C(CO)Nc1cccc(S)c1 + O -> Nc1cccc(S)c1 + O=C(O)CO: hydrolysis of the C(=O)-N bond; 0.123; 0.069
FC(F)c1nncs1 + C -> Cc1nncs1 + FCF: exchange of groups with methane; 0.048; -0.035
FC(F)c1nncs1 + ClCl -> FC(F)(Cl)c1nncs1 + Cl: chlorination of a saturated carbon; -1.108; -1.066
FC(F)c1nncs1 + ClCl -> FC(F)c1nnc(Cl)s1 + Cl: chlorination of the aromatic ring; -1.076; -1.058
FC(F)c1nncs1 + O[N+](=O)[O-] -> O=[N+]([O-])c1nnc(C(F)F)s1 + O: nitration of the aromatic ring with nitric acid; -0.793; -0.744
C=C(C)C=CN(C)Cc1ccc([N+](=O)[O-])cc1 + BrBr -> C=C(C)C(Br)C(Br)N(C)Cc1ccc([N+](=O)[O-])cc1: addition of bromine to the C=C bond; -1.140; -0.627
C=C(C)C=CN(C)Cc1ccc([N+](=O)[O-])cc1 + C=CC=C -> CN(C=CC1(C)CC=CCC1)Cc1ccc([N+](=O)[O-])cc1: Diels-Alder reaction with 1,3-butadiene; -1.480; -0.806
C=C(C)C=CN(C)Cc1ccc([N+](=O)[O-])cc1 + [H][H] -> CC(C)C=CN(C)Cc1ccc([N+](=O)[O-])cc1: hydrogenation of the C=C bond; -1.039; -0.674
C=C(C)C=CN(C)Cc1ccc([N+](=O)[O-])cc1 + BrBr -> CN(C=CC(C)(Br)CBr)Cc1ccc([N+](=O)[O-])cc1: addition of bromine to the C=C bond; -1.121; -0.583
C=C(C)C=CN(C)Cc1ccc([N+](=O)[O-])cc1 + Cl -> C=C(C)C(Cl)CN(C)Cc1ccc([N+](=O)[O-])cc1: addition of hydrogen chloride to the C=C bond; -0.292; 0.184
C=C(C)C=CN(C)Cc1ccc([N+](=O)[O-])cc1 + O[N+](=O)[O-] -> C=C(C)C=CN(C)Cc1ccc([N+](=O)[O-])cc1[N+](=O)[O-] + O: nitration of the aromatic ring with nitric acid; -1.095; -1.015
C=C(C)C=CN(C)Cc1ccc([N+](=O)[O-])cc1 + [H][H] -> C=C(C)CCN(C)Cc1ccc([N+](=O)[O-])cc1: hydrogenation of the C=C bond; -0.907; -0.525
C=C(C)C=CN(C)Cc1ccc([N+](=O)[O-])cc1 + ClCl -> C=C(C)C=CN(C)Cc1ccc([N+](=O)[O-])c(Cl)c1 + Cl: chlorination of the aromatic ring; -0.966; -0.938
CCN1CCC(C(F)(F)F)CC1=O + C -> CC + CN1CCC(C(F)(F)F)CC1=O: exchange of groups with methane; 0.191; 0.133
CCN1CCC(C(F)(F)F)CC1=O + ClCl -> CCN1C(=O)CC(C(F)(F)F)CC1Cl + Cl: chlorination of a saturated carbon; -1.422; -1.393
CCN1CCC(C(F)(F)F)CC1=O + ClCl -> CCN1CCC(C(F)(F)F)C(Cl)C1=O + Cl: chlorination of a saturated carbon; -1.029; -0.997
CCN1CCC(C(F)(F)F)CC1=O + C -> CCN1CCC(C)CC1=O + FC(F)F: exchange of groups with methane; 0.360; 0.281
Cn1ncc(N)n1 + ClCl -> Cn1nc(N)c(Cl)n1 + Cl: chlorination of the aromatic ring; -1.175; -1.151
Cn1ncc(N)n1 + O[N+](=O)[O-] -> Cn1nc(N)c([N+](=O)[O-])n1 + O: nitration of the aromatic ring with nitric acid; -1.255; -1.179
Cn1ncc(N)n1 + ClCl -> Nc1cnn(CCl)n1 + Cl: chlorination of a saturated carbon; -1.172; -1.128
C=CC(CN)CC(N)=O + C -> C=CC + NCCCC(N)=O: exchange of groups with methane; 0.176; 0.072
C=CC(CN)CC(N)=O + O -> CC(O)C(CN)CC(N)=O: addition of water to the C=C bond; -0.615; -0.092
C=CC(CN)CC(N)=O + C -> C=CC(CC)CN + NC=O: exchange of groups with methane; 0.440; 0.281
C=CC(CN)CC(N)=O + Br -> CC(Br)C(CN)CC(N)=O: addition of hydrogen bromide to the C=C bond; -0.809; -0.367
C=CC(CN)CC(N)=O + C=CC=C -> NCC(CC(N)=O)C1CC=CCC1: Diels-Alder reaction with 1,3-butadiene; -1.612; -0.993
C=CC(CN)CC(N)=O + Br -> NCC(CCBr)CC(N)=O: addition of hydrogen bromide to the C=C bond; -0.732; -0.284
C=CC(CN)CC(N)=O + Cl -> NCC(CCCl)CC(N)=O: addition of hydrogen chloride to the C=C bond; -0.570; -0.121
C=CC(CN)CC(N)=O + O -> NCC(CCO)CC(N)=O: addition of water to the C=C bond; -0.344; 0.135